# Tautomers, computed (isolated molecules, 298.15 K, ±0.3 kcal/mol)

| tautomer A | tautomer B | ΔH (A to B) (kcal/mol) | ΔG (A to B) (kcal/mol) | B at equilibrium (%) |
| --- | --- | --- | --- | --- |
| CSCCC=S | CSCC=CS | -2.5 | -3.2 | >99 |